Computed reaction thermochemistry (gas phase, 298.15 K, machine-learned potential, ±0.03 eV):

| reaction | type | reaction enthalpy (eV) | ΔG (eV) |
| --- | --- | --- | --- |
| N#CC1C=CCCC1[SiH3] + water, O ⇌ N#CC1C(O)CCCC1[SiH3] | addition of water to the C=C bond | -0.550 | -0.042 |
| N#CC1C=CCCC1[SiH3] + hydrogen bromide, Br ⇌ N#CC1C([SiH3])CCCC1Br | addition of hydrogen bromide to the C=C bond | -0.771 | -0.275 |
| N#CC1C=CCCC1[SiH3] + hydrogen bromide, Br ⇌ N#CC1CC(Br)CCC1[SiH3] | addition of hydrogen bromide to the C=C bond | -0.813 | -0.327 |
| N#CC1C=CCCC1[SiH3] + chlorine, ClCl ⇌ N#CC1C=CC(Cl)CC1[SiH3] + hydrogen chloride, Cl | chlorination of a saturated carbon | -1.318 | -1.288 |
| N#CC1C=CCCC1[SiH3] + methane, C ⇌ hydrogen cyanide, C#N + CC1C=CCCC1[SiH3] | exchange of groups with methane | 0.359 | 0.346 |
| N#CC1C=CCCC1[SiH3] + hydrogen chloride, Cl ⇌ N#CC1C([SiH3])CCCC1Cl | addition of hydrogen chloride to the C=C bond | -0.694 | -0.200 |
| N#CC1C=CCCC1[SiH3] + chlorine, ClCl ⇌ N#CC1C=CCC(Cl)C1[SiH3] + hydrogen chloride, Cl | chlorination of a saturated carbon | -1.328 | -1.293 |
| N#CC1C=CCCC1[SiH3] + hydrogen chloride, Cl ⇌ N#CC1CC(Cl)CCC1[SiH3] | addition of hydrogen chloride to the C=C bond | -0.712 | -0.233 |
| C#Cc1ccc(F)cc1-c1ccccc1 + chlorine, ClCl ⇌ C#Cc1ccc(F)cc1-c1ccccc1Cl + hydrogen chloride, Cl | chlorination of the aromatic ring | -1.227 | -1.200 |
| C#Cc1ccc(F)cc1-c1ccccc1 + chlorine, ClCl ⇌ C#Cc1ccc(F)cc1-c1cccc(Cl)c1 + hydrogen chloride, Cl | chlorination of the aromatic ring | -1.276 | -1.247 |
| C#Cc1ccc(F)cc1-c1ccccc1 + nitric acid, O[N+](=O)[O-] ⇌ C#Cc1ccc(F)cc1-c1cccc([N+](=O)[O-])c1 + water, O | nitration of the aromatic ring with nitric acid | -1.319 | -1.246 |
| C#Cc1ccc(F)cc1-c1ccccc1 + methane, C ⇌ acetylene, C#C + Cc1ccc(F)cc1-c1ccccc1 | exchange of groups with methane | 0.384 | 0.358 |
| C#Cc1ccc(F)cc1-c1ccccc1 + hydrogen, [H][H] ⇌ C=Cc1ccc(F)cc1-c1ccccc1 | hydrogenation of the C#C bond to C=C | -1.761 | -1.370 |
| C#Cc1ccc(F)cc1-c1ccccc1 + nitric acid, O[N+](=O)[O-] ⇌ C#Cc1ccc(F)cc1-c1ccccc1[N+](=O)[O-] + water, O | nitration of the aromatic ring with nitric acid | -1.184 | -1.104 |